Calculated reaction energies (gas phase, 298.15 K, ±0.04 eV):

reaction                                                                                                         type                                             ΔH (eV)  ΔG (eV)
FC(F)(F)c1ccc(-c2ccncn2)cc1 + ClCl (chlorine) → FC(F)(F)c1ccc(-c2ncncc2Cl)cc1 + Cl (hydrogen chloride)           chlorination of the aromatic ring                -1.092   -1.060
FC(F)(F)c1ccc(-c2ccncn2)cc1 + O[N+](=O)[O-] (nitric acid) → O=[N+]([O-])c1cc(-c2ccncn2)ccc1C(F)(F)F + O (water)  nitration of the aromatic ring with nitric acid  -0.937   -0.857
FC(F)(F)c1ccnc(-c2cccs2)n1 + O[N+](=O)[O-] (nitric acid) → O=[N+]([O-])c1cc(C(F)(F)F)nc(-c2cccs2)n1 + O (water)  nitration of the aromatic ring with nitric acid  -1.069   -1.012